Heats of reaction (computed, isolated molecules, 298.15 K, machine-learned potential, ±3 kJ/mol):

reaction: heat of reaction (kJ/mol), ΔG (kJ/mol), log10 K
COC(F)CP(C)C + chlorine (ClCl) → COC(F)C(Cl)P(C)C + hydrogen chloride (Cl): -110.1, -107.0, 18.7